## Computed conformers of C#C[C@@H]1C[C@H]1/C=C/C1CCC1 (gas phase, atoms numbered as in the SMILES, hydrogens last, ±0.4 kJ/mol)

conformer: shape, ΔE (kJ/mol)
1: C4-C5-C6-C7 -22°; C6-C7-C8-C9 -128°, 0.0
2: C4-C5-C6-C7 -16°; C6-C7-C8-C9 -125°, 0.1
3: C4-C5-C6-C7 -22°; C6-C7-C8-C9 -9°, 1.8
4: C4-C5-C6-C7 -22°; C6-C7-C8-C9 11°, 1.9